## Conformers (calculated, gas phase, atoms numbered as in the SMILES, hydrogens last, ±0.1 kcal/mol)

### O=C(Oc1csnn1)c1cnnnc1[N+](=O)[O-]

{"conformer": "1", "shape": "O1-C2-O3-C4 0°; C2-O3-C4-C5 -2°; O1-C2-C9-C10 170°; N13-C14-N15-O16 -83°", "relative_energy_kcal_per_mol": 0.00}
{"conformer": "2", "shape": "O1-C2-O3-C4 -5°; C2-O3-C4-C5 -95°; O1-C2-C9-C10 -39°; N13-C14-N15-O16 -53°", "relative_energy_kcal_per_mol": 0.27}
{"conformer": "3", "shape": "O1-C2-O3-C4 4°; C2-O3-C4-C5 39°; O1-C2-C9-C10 47°; N13-C14-N15-O16 43°", "relative_energy_kcal_per_mol": 0.66}
{"conformer": "4", "shape": "O1-C2-O3-C4 6°; C2-O3-C4-C5 -95°; O1-C2-C9-C10 -155°; N13-C14-N15-O16 -109°", "relative_energy_kcal_per_mol": 1.26}

19
O=C(Oc1csnn1)c1cnnnc1[N+](=O)[O-] conformer 1, 0.00 kcal/mol
O -0.5237 1.3302 0.4685
C -0.0208 0.2886 0.1607
O 0.9182 -0.3773 0.8588
C 1.3884 0.1163 2.0491
C 1.0895 1.2696 2.7235
S 2.0325 1.2500 4.1211
N 2.7417 -0.2220 3.7533
N 2.3044 -0.6921 2.6379
C -0.3484 -0.4642 -1.0799
C 0.3665 -1.5607 -1.5330
N 0.0558 -2.2012 -2.6652
N -0.9661 -1.7960 -3.3902
N -1.7015 -0.7548 -3.0251
C -1.3966 -0.1163 -1.9120
N -2.2964 1.0069 -1.6130
O -2.0553 2.0540 -2.1792
O -3.2072 0.7653 -0.8433
H 0.4039 2.0505 2.4561
H 1.2152 -1.9468 -0.9880

19
O=C(Oc1csnn1)c1cnnnc1[N+](=O)[O-] conformer 2, 0.27 kcal/mol
O 0.3322 0.7525 -1.8380
C 0.2718 0.1476 -0.8120
O -0.8319 -0.4493 -0.3040
C -2.0007 -0.2381 -0.9985
C -2.9175 0.7297 -0.7074
S -4.1869 0.5131 -1.7895
N -3.4584 -0.8025 -2.5410
N -2.3157 -1.0749 -2.0128
C 1.4377 -0.0868 0.0854
C 2.6884 -0.3586 -0.4392
N 3.7550 -0.5845 0.3336
N 3.6378 -0.5465 1.6455
N 2.4753 -0.2747 2.2247
C 1.4224 -0.0534 1.4657
N 0.2003 0.3153 2.2042
O -0.1534 -0.4174 3.1009
O -0.3424 1.3471 1.8315
H -2.8639 1.4846 0.0578
H 2.8498 -0.4030 -1.5070

19
O=C(Oc1csnn1)c1cnnnc1[N+](=O)[O-] conformer 3, 0.66 kcal/mol
O 1.2175 0.5185 1.4334
C 0.4335 0.3921 0.5408
O 0.7055 -0.0116 -0.7168
C 1.9873 -0.4052 -1.0166
C 2.8550 -1.1339 -0.2526
S 4.2285 -1.3664 -1.1970
N 3.6043 -0.5187 -2.5025
N 2.4206 -0.0741 -2.2548
C -1.0120 0.7366 0.6605
C -1.4053 1.9355 1.2279
N -2.6896 2.2841 1.3454
N -3.6351 1.4714 0.9187
N -3.3378 0.2967 0.3784
C -2.0737 -0.0490 0.2590
N -1.8451 -1.4077 -0.2727
O -2.5276 -1.7721 -1.2029
O -0.9721 -2.0460 0.3024
H 2.7267 -1.4967 0.7506
H -0.6805 2.6464 1.5986

19
O=C(Oc1csnn1)c1cnnnc1[N+](=O)[O-] conformer 4, 1.26 kcal/mol
O -0.2295 0.1129 1.4887
C 0.0706 0.0658 0.3356
O 0.7420 1.0350 -0.3412
C 1.2038 2.0761 0.4310
C 0.5649 3.2640 0.6359
S 1.5933 4.1948 1.5881
N 2.7729 3.0012 1.6616
N 2.4217 1.9497 1.0064
C -0.2251 -1.0762 -0.5695
C 0.5123 -1.3687 -1.7026
N 0.2556 -2.4360 -2.4683
N -0.7247 -3.2534 -2.1489
N -1.4764 -3.0443 -1.0742
C -1.2304 -1.9921 -0.3209
N -2.1628 -1.8269 0.8049
O -2.9422 -0.8945 0.7020
O -2.0816 -2.6329 1.7068
H -0.4022 3.5726 0.2808
H 1.3379 -0.7471 -2.0162

### O=C(Oc1n[nH]c(OC(F)(F)F)n1)c1ccc2ccnnc2c1

{"conformer": "1", "shape": "O1-C2-O3-C4 4°; C2-O3-C4-N5 -102°; N6-C7-O8-C9 -176°; C7-O8-C9-F10 60°; O1-C2-C14-C15 1°", "relative_energy_kcal_per_mol": 0.00}
{"conformer": "2", "shape": "O1-C2-O3-C4 3°; C2-O3-C4-N5 -97°; N6-C7-O8-C9 -179°; C7-O8-C9-F10 61°; O1-C2-C14-C15 -177°", "relative_energy_kcal_per_mol": 0.59}
{"conformer": "3", "shape": "O1-C2-O3-C4 -2°; C2-O3-C4-N5 102°; N6-C7-O8-C9 -74°; C7-O8-C9-F10 66°; O1-C2-C14-C15 1°", "relative_energy_kcal_per_mol": 1.33}

### O=C(Oc1n[nH]cc1Br)c1ccccc1

{"conformer": "1", "shape": "O1-C2-O3-C4 -3°; C2-O3-C4-N5 108°; O1-C2-C10-C11 0°", "relative_energy_kcal_per_mol": 0.00}
{"conformer": "2", "shape": "O1-C2-O3-C4 150°; C2-O3-C4-N5 127°; O1-C2-C10-C11 140°", "relative_energy_kcal_per_mol": 5.82}
{"conformer": "3", "shape": "O1-C2-O3-C4 -141°; C2-O3-C4-N5 45°; O1-C2-C10-C11 -145°", "relative_energy_kcal_per_mol": 5.84}